**Calculated molecules in contact (isolated molecules, best geometry found, against the relaxed molecules far apart, machine-learned potential, ±0.1 kcal/mol)**

| pair | interaction energy (kcal/mol) | closest contact |
| --- | --- | --- |
| CN(C)C with CSSC | -4.0 | N···H 2.50 Å |